One bond to hydrogen stretched or pressed: computed positions (bohr) and forces (hartree/bohr, ±0.00018); atoms in the order of the SMILES, hydrogens last

| molecule | bond | relaxed length (bohr) | length (bohr) | force on H, away from its neighbour (hartree/bohr) | energy above the relaxed shape (hartree) |
| --- | --- | --- | --- | --- | --- |
| O=CC1C=CC=CC=C1 | C5–H13 | 2.047 | 2.252 | -0.0535 | 0.0061 |
| C=C[C@@H](OC(=O)CCN)[N+](=O)[O-] | C7–H18 | 2.059 | 2.471 | -0.0771 | 0.0194 |

# O=CC1C=CC=CC=C1

atom x y z Fx Fy Fz
O1 2.226 5.731 1.386 0.0003 0.0002 0.0003
C2 1.038 4.643 -0.224 -0.0004 -0.0004 -0.0001
C3 0.618 1.827 -0.320 0.0006 -0.0007 0.0000
C4 -2.156 1.230 -0.509 -0.0034 0.0003 -0.0002
C5 -2.948 -1.103 -1.132 -0.0478 -0.0070 -0.0061
C6 -1.313 -3.272 -1.422 -0.0023 -0.0013 -0.0009
C7 0.831 -3.717 -0.082 0.0002 0.0013 0.0011
C8 1.869 -2.101 1.867 -0.0003 0.0002 -0.0006
C9 1.702 0.435 1.889 -0.0001 -0.0003 0.0000
H10 0.141 5.705 -1.782 -0.0001 0.0002 -0.0003
H11 1.519 1.147 -2.065 0.0000 0.0001 0.0001
H12 -3.521 2.711 -0.135 0.0004 -0.0003 0.0000
H13 -5.154 -1.448 -1.424 0.0524 0.0081 0.0070
H14 -1.988 -4.775 -2.636 0.0002 0.0001 -0.0001
H15 1.720 -5.544 -0.322 0.0001 -0.0004 -0.0003
H16 2.827 -3.034 3.415 0.0001 -0.0001 0.0001
H17 2.389 1.533 3.470 0.0000 0.0000 -0.0001

# C=C[C@@H](OC(=O)CCN)[N+](=O)[O-]

atom x y z Fx Fy Fz
C1 6.141 3.814 -1.834 -0.0002 0.0002 -0.0001
C2 5.124 2.084 -0.325 0.0000 0.0000 -0.0001
C3 2.377 2.058 0.271 -0.0003 -0.0006 0.0000
O4 1.482 -0.411 0.071 -0.0002 0.0009 0.0004
C5 -1.086 -0.648 0.215 0.0042 -0.0031 -0.0042
O6 -2.459 1.150 0.366 -0.0015 0.0004 0.0003
C7 -1.849 -3.372 0.176 0.0266 -0.0288 -0.0516
C8 -4.697 -3.687 0.079 0.0023 -0.0017 -0.0043
N9 -5.677 -2.683 -2.297 -0.0010 0.0002 0.0006
N10 2.010 2.973 3.000 0.0002 -0.0004 0.0002
O11 1.601 1.408 4.631 0.0000 0.0001 0.0000
O12 2.223 5.241 3.295 -0.0001 0.0005 0.0001
H13 8.141 3.821 -2.233 0.0002 0.0000 0.0000
H14 4.997 5.271 -2.696 0.0000 0.0000 -0.0001
H15 6.243 0.618 0.556 0.0001 -0.0002 0.0002
H16 1.282 3.391 -0.840 0.0001 -0.0001 0.0001
H17 -1.050 -4.240 1.868 0.0017 -0.0018 -0.0027
H18 -0.783 -4.441 -1.780 -0.0328 0.0340 0.0609
H19 -5.530 -2.808 1.755 0.0009 0.0004 0.0002
H20 -5.124 -5.698 0.156 0.0000 -0.0001 0.0001
H21 -7.483 -3.245 -2.554 -0.0001 0.0001 0.0000
H22 -5.698 -0.773 -2.212 0.0000 -0.0002 -0.0002